Relaxed molecules: calculated positions (Å); atoms in the order of the SMILES, hydrogens last

## O=C1[C@H](CF)CC[C@H]1C1CC1

O1: at (0.695, -2.043, 0.028)
C2: at (0.552, -0.883, 0.324)
C3: at (1.265, -0.192, 1.488)
C4: at (1.157, -0.997, 2.759)
F5: at (-0.179, -1.068, 3.145)
C6: at (0.668, 1.216, 1.524)
C7: at (0.244, 1.474, 0.073)
C8: at (-0.329, 0.134, -0.393)
C9: at (-0.427, -0.074, -1.873)
C10: at (-1.639, 0.430, -2.607)
C11: at (-1.427, -1.047, -2.418)
H12: at (2.324, -0.150, 1.212)
H13: at (1.706, -0.533, 3.577)
H14: at (1.508, -2.013, 2.597)
H15: at (1.365, 1.960, 1.902)
H16: at (-0.213, 1.217, 2.169)
H17: at (-0.469, 2.290, -0.025)
H18: at (1.118, 1.722, -0.536)
H19: at (-1.324, 0.009, 0.054)
H20: at (0.517, -0.010, -2.402)
H21: at (-1.503, 0.841, -3.595)
H22: at (-2.410, 0.908, -2.019)
H23: at (-2.052, -1.562, -1.704)
H24: at (-1.145, -1.633, -3.279)

## N#CCC(=O)CC(=O)C1CCC1

N1: at (2.409, -1.635, -0.654)
C2: at (2.286, -1.501, 0.488)
C3: at (2.106, -1.263, 1.917)
C4: at (1.626, 0.153, 2.245)
O5: at (1.867, 0.617, 3.330)
C6: at (0.843, 0.901, 1.194)
C7: at (-0.409, 0.153, 0.762)
O8: at (-0.772, -0.846, 1.343)
C9: at (-1.120, 0.713, -0.431)
C10: at (-0.413, 0.489, -1.803)
C11: at (-1.808, 0.218, -2.407)
C12: at (-2.344, -0.036, -0.981)
H13: at (3.034, -1.444, 2.454)
H14: at (1.342, -1.947, 2.290)
H15: at (0.561, 1.872, 1.600)
H16: at (1.468, 1.072, 0.314)
H17: at (-1.312, 1.777, -0.277)
H18: at (0.169, 1.314, -2.206)
H19: at (0.203, -0.409, -1.783)
H20: at (-1.889, -0.591, -3.127)
H21: at (-2.233, 1.124, -2.837)
H22: at (-3.325, 0.354, -0.726)
H23: at (-2.292, -1.086, -0.704)

## N#C[C@H]1C[C@@H]1S

N1: at (-1.373, 1.657, 2.086)
C2: at (-0.786, 0.856, 1.491)
C3: at (-0.063, -0.125, 0.728)
C4: at (-0.766, -0.817, -0.416)
C5: at (0.281, 0.211, -0.708)
S6: at (1.808, -0.380, -1.396)
H7: at (0.665, -0.698, 1.281)
H8: at (-1.794, -0.547, -0.602)
H9: at (-0.511, -1.853, -0.572)
H10: at (-0.068, 1.167, -1.068)
H11: at (2.607, 0.530, -0.826)

## ClCC1=CCC[C@H]1c1ccncc1

Cl1: at (-2.642, -1.949, 0.599)
C2: at (-1.398, -1.085, 1.574)
C3: at (-1.144, 0.262, 1.009)
C4: at (-1.407, 1.430, 1.601)
C5: at (-1.085, 2.597, 0.710)
C6: at (-0.228, 1.956, -0.395)
C7: at (-0.601, 0.457, -0.393)
C8: at (0.540, -0.466, -0.730)
C9: at (1.700, -0.498, 0.041)
C10: at (2.717, -1.378, -0.297)
N11: at (2.661, -2.220, -1.335)
C12: at (1.547, -2.188, -2.067)
C13: at (0.473, -1.342, -1.807)
H14: at (-1.774, -1.033, 2.590)
H15: at (-0.513, -1.715, 1.537)
H16: at (-1.855, 1.530, 2.580)
H17: at (-0.563, 3.401, 1.227)
H18: at (-2.008, 3.025, 0.309)
H19: at (0.826, 2.056, -0.136)
H20: at (-0.373, 2.412, -1.372)
H21: at (-1.409, 0.264, -1.104)
H22: at (1.811, 0.150, 0.902)
H23: at (3.624, -1.416, 0.294)
H24: at (1.507, -2.875, -2.902)
H25: at (-0.408, -1.376, -2.433)

## CP(C)C1=C[C@H]1N

C1: at (2.030, -1.046, 0.723)
P2: at (0.612, -1.035, -0.441)
C3: at (-0.619, -2.000, 0.523)
C4: at (-0.009, 0.606, -0.135)
C5: at (0.194, 1.863, 0.182)
C6: at (-1.135, 1.589, -0.396)
N7: at (-1.463, 2.078, -1.713)
H8: at (2.451, -2.049, 0.765)
H9: at (1.730, -0.738, 1.726)
H10: at (2.801, -0.369, 0.357)
H11: at (-1.593, -1.915, 0.045)
H12: at (-0.694, -1.655, 1.554)
H13: at (-0.328, -3.050, 0.514)
H14: at (0.890, 2.620, 0.498)
H15: at (-2.009, 1.566, 0.246)
H16: at (-2.200, 1.524, -2.129)
H17: at (-0.656, 2.013, -2.320)

## Nc1ccc(COCOCF)cc1

N1: at (-3.563, 0.546, -2.525)
C2: at (-2.281, 0.408, -1.990)
C3: at (-1.777, -0.851, -1.665)
C4: at (-0.523, -0.973, -1.079)
C5: at (0.260, 0.144, -0.811)
C6: at (1.618, 0.014, -0.183)
O7: at (1.722, 0.697, 1.070)
C8: at (0.888, 0.182, 2.057)
O9: at (1.265, -1.128, 2.453)
C10: at (2.462, -1.169, 3.129)
F11: at (2.306, -0.684, 4.415)
C12: at (-0.253, 1.402, -1.133)
C13: at (-1.505, 1.537, -1.710)
H14: at (-3.704, 1.393, -3.050)
H15: at (-3.889, -0.258, -3.032)
H16: at (-2.372, -1.732, -1.862)
H17: at (-0.150, -1.957, -0.824)
H18: at (2.382, 0.476, -0.804)
H19: at (1.868, -1.041, -0.053)
H20: at (-0.140, 0.085, 1.711)
H21: at (0.955, 0.867, 2.900)
H22: at (3.221, -0.553, 2.649)
H23: at (2.758, -2.211, 3.202)
H24: at (0.337, 2.285, -0.921)
H25: at (-1.889, 2.520, -1.949)